Isomers, calculated (isolated molecules, 298.15 K, ±0.017 eV)

**C13H16F3N3O3**

isomer: ΔH relative to the lowest isomer listed (eV)
C[C@@]1([C@H](O)OC(F)(F)F)C[C@H](NC(=O)c2cnccc2N)C1: 0.000
C[C@@]1([C@H](O)OC(F)(F)F)C[C@@H](NC(=O)c2cnccc2N)C1: 0.146

**C6H14FNO2**

CO[C@](O)(CCF)N(C)C: 0.000
CO[C@](O)(CF)CN(C)C: 0.208
COC(F)(CN(C)C)OC: 0.277